Calculated isomers (gas phase, 298.15 K)

C8H17NO (±0.009 eV)

isomer	enthalpy above the lowest of these (eV)
NC[C@H]1CCC[C@@H](CO)C1	0.000
NC[C@H]1CCC[C@H](CO)C1	0.069

C6H5N3O3 (±0.02 eV)

isomer	enthalpy above the lowest of these (eV)
NC(=O)c1cccc([N+](=O)[O-])n1	2.296
O=Cc1cccnc1N[N+](=O)[O-]	3.750
NC(=O)c1ccc(C(=O)O)nn1	0.000

C6H7F3O (±0.009 eV)

isomer	enthalpy above the lowest of these (eV)
FC(F)(F)O/C=C/C1CC1	0.000
FC(F)(F)O/C=C\C1CC1	0.022

C14H12N2O (±0.012 eV)

isomer	enthalpy above the lowest of these (eV)
C=C[C@H](OC/C=C/C#N)c1ccc(C#N)cc1	0.010
C=C[C@H](OC/C=C\C#N)c1ccc(C#N)cc1	0.000

C9H11N (±0.02 eV)

isomer	enthalpy above the lowest of these (eV)
C=CC/N=C/C=C/C#CC	1.569
C#C[C@@H]1CC[C@@H](C#N)CC1	0.000
CC#C[C@H]1CC[C@H](C#N)C1	0.077
C=C/C=C/[C@H]1C[C@H]1CC#N	0.455

C7H8O4 (±0.009 eV)

isomer	enthalpy above the lowest of these (eV)
O=CC/C=C/C(=O)CC(=O)O	0.000
O=CC/C=C\C(=O)CC(=O)O	0.017

C9H15N (±0.009 eV)

isomer	enthalpy above the lowest of these (eV)
C1C[C@]23C[C@H]2CC[C@@H]3CN1	0.000
C1C[C@]23C[C@H]2CC[C@H]3CN1	0.107

C10H12Cl2OS (±0.01 eV)

isomer	enthalpy above the lowest of these (eV)
C[S@](=O)[C@@H](Cl)CCc1ccc(Cl)cc1	0.040
C[S@](=O)[C@H](Cl)CCc1ccc(Cl)cc1	0.000